Reaction enthalpies from bond strengths, computed (gas phase, 298.15 K, bond dissociation enthalpies in kJ/mol, machine-learned potential, ±2 kJ/mol)

C#CC=COCCC#N + chloromethane, CCl → CCC#N + C#CC=COCCl: ΔH -5.1 kJ/mol
  broken: C-C in C#CC=COCCC#N 340.2, C-Cl in chloromethane, CCl 349.7
  formed: C-C in CCC#N 350.1, C-Cl in C#CC=COCCl 344.9

C#CC=COCO + methane, C → methanol, CO + C#CC=COC: ΔH 55.8 kJ/mol
  broken: O-C in C#CC=COCO 415.2, C-H in methane, C 438.0
  formed: O-C in methanol, CO 384.1, C-H in C#CC=COC 413.3

C#CCC=COCC(C)C + hydrogen chloride, Cl → C#CCC=COCC(C)(C)Cl + hydrogen, [H][H]: ΔH 46.6 kJ/mol
  broken: C-H in C#CCC=COCC(C)C 409.5, Cl-H in hydrogen chloride, Cl 431.1
  formed: C-Cl in C#CCC=COCC(C)(C)Cl 358.6, H-H in hydrogen, [H][H] 435.4

C#CCCOC=C + hydrogen peroxide, OO → C=COO + (2-hydroxyethyl)acetylene, C#CCCO: ΔH -3.7 kJ/mol
  broken: O-C in C#CCCOC=C 279.8, O-O in hydrogen peroxide, OO 209.5
  formed: O-O in C=COO 91.3, C-O in (2-hydroxyethyl)acetylene, C#CCCO 401.7